Bonds broken and formed, calculated (gas phase, 298.15 K, bond dissociation enthalpies in kcal/mol, ±0.5 kcal/mol)

CC(=O)OC(CF)CCl + CCl (chloromethane) → CC(CF)CCl + CC(=O)OCl; broken C-O in CC(=O)OC(CF)CCl 87.7, C-Cl in CCl (chloromethane) 83.6; formed C-C in CC(CF)CCl 89.5, O-Cl in CC(=O)OCl 47.0; ΔH 171.3 - 136.5 = 34.8 kcal/mol